## Tautomeric equilibria (computed, isolated molecules, 298.15 K, ±1.7 to 4 kJ/mol)

tautomer A: tautomer B | ΔH (A to B) (kJ/mol) | ΔG (A to B) (kJ/mol)
C#CC1NCCC1=CO: C#CC1NCCC1C=O | -30 | -32
C#CC=C(O)C1([N+](=O)[O-])OCC(Cl)c2nc(C(=C)O)ccc21: C#CCC(=O)C1([N+](=O)[O-])OCC(Cl)c2nc(C(C)=O)ccc21 | -50 | -56
C#CC=C(O)C1([N+](=O)[O-])OCC(Cl)c2nc(C(C)=O)ccc21: C#CCC(=O)C1([N+](=O)[O-])OCC(Cl)c2nc(C(C)=O)ccc21 | -12 | -15
C#CCC(=O)C1([N+](=O)[O-])OCC(Cl)c2nc(C(=C)O)ccc21: C#CCC(=O)C1([N+](=O)[O-])OCC(Cl)c2nc(C(C)=O)ccc21 | -32 | -37
C#CCC(C)(C)C1C=C(N(C)C)c2ccccc2C1=O: C#CCC(C)(C)c1cc(N(C)C)c2ccccc2c1O | -15 | -16
C#CCC(C)(CN)n1nc([Si](C)(C)C)c(=N)[nH]1: C#CCC(C)(CN)n1nc(N)c([Si](C)(C)C)n1 | -105 | -105
C#CCC(C)C(Cc1n[nH]sc1=NCCl)C(C)(C)CCl: C#CCC(C)C(Cc1nnsc1NCCl)C(C)(C)CCl | -59 | -55
C#CCC(C)=C1C=CC=C([Si](C)(C)C)N1: C#CCC(C)c1cccc([Si](C)(C)C)n1 | -88 | -85
C#CCNS(=O)(=O)c1nc(N=C(C)O)cc(C)c1CN=O: C#CCNS(=O)(=O)c1nc(NC(C)=O)cc(C)c1C=NO | -90 | -96
C#CCNS(=O)(=O)c1nc(NC(=C)O)cc(=C)c1=CNO: C#CCNS(=O)(=O)c1nc(NC(C)=O)cc(C)c1C=NO | -242 | -249
C#CCNS(=O)(=O)c1nc(NC(C)=O)cc(=C)c1=CNO: C#CCNS(=O)(=O)c1nc(NC(C)=O)cc(C)c1C=NO | -153 | -155
C#CCNS(=O)(=O)c1[nH]c(=NC(C)=O)cc(C)c1CN=O: C#CCNS(=O)(=O)c1nc(NC(C)=O)cc(C)c1C=NO | -117 | -118